Proton affinities (computed, isolated molecules, 298.15 K, machine-learned potential, ±0.5 kcal/mol)

OCC=CB(O)O:

{"ion_formed": "OCC=CB(O)[OH2+]", "atom": "O", "proton_affinity_kcal_per_mol": 190.6}
{"ion_formed": "OB(O)C=CC[OH2+]", "atom": "O", "proton_affinity_kcal_per_mol": 187.1}

CC(=O)OC1C=CC=CC1=O:

{"ion_formed": "CC(=O)OC1C=CC=CC1=[OH+]", "atom": "O", "proton_affinity_kcal_per_mol": 210.5}
{"ion_formed": "CC(=[OH+])OC1C=CC=CC1=O", "atom": "O", "proton_affinity_kcal_per_mol": 200.4}

CC(=O)Nc1ccc(C(F)(F)F)cc1:

{"ion_formed": "CC(=[OH+])Nc1ccc(C(F)(F)F)cc1", "atom": "O", "proton_affinity_kcal_per_mol": 207.8}

CC(=O)NN1C=CC=CC1:

{"ion_formed": "CC(=[OH+])NN1C=CC=CC1", "atom": "O", "proton_affinity_kcal_per_mol": 216.9}
{"ion_formed": "CC(=O)N[NH+]1C=CC=CC1", "atom": "N", "proton_affinity_kcal_per_mol": 216.8}

COC(C)(C)CBr:

{"ion_formed": "C[OH+]C(C)(C)CBr", "atom": "O", "proton_affinity_kcal_per_mol": 201.0}

C=C(C)CC(=N)CN:

{"ion_formed": "C=C(C)CC(=[NH2+])CN", "atom": "N", "proton_affinity_kcal_per_mol": 234.9}
{"ion_formed": "C=C(C)CC(=N)C[NH3+]", "atom": "N", "proton_affinity_kcal_per_mol": 226.9}

OC(c1ccc2nccc(C(F)F)c2c1)c1nnon1:

{"ion_formed": "OC(c1ccc2[nH+]ccc(C(F)F)c2c1)c1nnon1", "atom": "N", "proton_affinity_kcal_per_mol": 221.6}
{"ion_formed": "OC(c1ccc2nccc(C(F)F)c2c1)c1non[nH+]1", "atom": "N", "proton_affinity_kcal_per_mol": 190.5}
{"ion_formed": "OC(c1ccc2nccc(C(F)F)c2c1)c1nno[nH+]1", "atom": "N", "proton_affinity_kcal_per_mol": 188.6}
{"ion_formed": "[OH2+]C(c1ccc2nccc(C(F)F)c2c1)c1nnon1", "atom": "O", "proton_affinity_kcal_per_mol": 183.8}
{"ion_formed": "OC(c1ccc2nccc(C(F)F)c2c1)c1n[nH+]on1", "atom": "N", "proton_affinity_kcal_per_mol": 175.2}

CNC(=O)C(N)[Si](C)(C)C:

{"ion_formed": "CNC(=O)C([NH3+])[Si](C)(C)C", "atom": "N", "proton_affinity_kcal_per_mol": 227.6}
{"ion_formed": "CNC(=[OH+])C(N)[Si](C)(C)C", "atom": "O", "proton_affinity_kcal_per_mol": 226.9}

OCc1ccco1 (furfuryl alcohol):

{"ion_formed": "[OH2+]Cc1ccco1", "atom": "O", "proton_affinity_kcal_per_mol": 189.7}